Calculated bond strengths of CC(=O)N1CCC(N)C1 (gas phase, 298.15 K, from a machine-learned potential, ±0.02 eV):

| bond | radicals formed | bond dissociation enthalpy (eV) |
| --- | --- | --- |
| C-N | CC(=O)N1C[CH]CC1 + [NH2] (amino radical) | 3.747 |
| C-C | [CH3] (methyl radical) + NC1CCN([C]=O)C1 | 3.807 |
| C-N | C[C]=O (acetyl radical) + NC1CC[N]C1 | 3.941 |
| C-H | CC(=O)N1[CH]CC(N)C1 + [H] (hydrogen atom) | 3.951 |
| C-H | CC(=O)N1[CH]C(N)CC1 + [H] (hydrogen atom) | 3.961 |
| C-H | CC(=O)N1CC[C](N)C1 + [H] (hydrogen atom) | 4.007 |
| C-H | [CH2]C(=O)N1CCC(N)C1 + [H] (hydrogen atom) | 4.304 |
| C-H | CC(=O)N1C[CH]C(N)C1 + [H] (hydrogen atom) | 4.332 |
| N-H | CC(=O)N1CCC([NH])C1 + [H] (hydrogen atom) | 4.389 |